**Reaction enthalpies from bond strengths, computed (gas phase, 298.15 K, bond dissociation enthalpies in kJ/mol, ±1.9 kJ/mol)**

CC(=O)OC(C)Cl + Br → CC(=O)OC(Cl)Br + C
Broken: C-C in CC(=O)OC(C)Cl 384.4, Br-H in Br 364.7
Formed: C-Br in CC(=O)OC(Cl)Br 267.1, C-H in C 438.0
ΔH = 749.1 - 705.1 = 44.0 kJ/mol

C=CCOCBr + N → NCOCBr + C=C
Broken: C-C in C=CCOCBr 415.3, N-H in N 448.6
Formed: C-N in NCOCBr 377.1, C-H in C=C 462.1
ΔH = 863.9 - 839.2 = 24.7 kJ/mol